Computed geometry of C=C[C@H](N)S/C=C\C(N)=O, C6H10N2OS (gas phase, Å, at the energy minimum)

20
C=C[C@H](N)S/C=C\C(N)=O
C 0.0607 2.9661 0.8532
C 1.0867 2.1420 0.6426
C 1.3418 1.4031 -0.6328
N 0.4356 1.8136 -1.6899
S 1.2418 -0.4092 -0.3840
C -0.4307 -0.5006 0.0585
C -1.1101 -1.6226 0.3453
C -0.4698 -2.9450 0.3056
N -1.2768 -4.0019 0.6112
O 0.7135 -3.0904 0.0378
H -0.0624 3.4602 1.8054
H -0.6755 3.1550 0.0851
H 1.8053 1.9532 1.4306
H 2.4022 1.5185 -0.8879
H 0.5818 2.7910 -1.9130
H 0.6156 1.2710 -2.5238
H -0.9352 0.4566 0.0853
H -2.1554 -1.5456 0.6126
H -0.8987 -4.9231 0.4893
H -2.2703 -3.8920 0.6688

Rotational constants (GHz): 2.687, 0.557, 0.519